## Geometry and vibrations, calculated (isolated molecules, Å, at the energy minimum)

### C#C[C@H]1CC[C@@H](NC(=O)c2cc(C#CC(=O)OC)cnc2N)C1, C17H17N3O3

40
C#C[C@H]1CC[C@@H](NC(=O)c2cc(C#CC(=O)OC)cnc2N)C1
C -0.35 -2.26 0.74
C -0.76 -2.44 -0.38
C -1.29 -2.62 -1.73
C -2.41 -1.58 -2.06
C -1.93 -0.83 -3.31
C -0.41 -0.94 -3.25
N 0.14 -0.09 -2.21
C 0.14 1.26 -2.29
O -0.18 1.85 -3.32
C 0.55 1.97 -1.04
C 0.53 1.34 0.18
C 0.94 2.01 1.34
C 0.93 1.29 2.56
C 0.89 0.53 3.50
C 0.80 -0.55 4.46
O 0.47 -1.67 4.15
O 1.11 -0.16 5.70
C 1.05 -1.21 6.67
C 1.34 3.34 1.20
N 1.33 3.99 0.04
C 0.94 3.34 -1.07
N 0.96 4.04 -2.21
C -0.21 -2.39 -2.83
H -0.01 -2.13 1.75
H -1.67 -3.64 -1.80
H -2.52 -0.90 -1.22
H -3.37 -2.07 -2.21
H -2.28 -1.33 -4.22
H -2.26 0.20 -3.35
H 0.06 -0.70 -4.20
H 0.45 -0.53 -1.37
H 0.19 0.32 0.29
H 1.35 -0.75 7.61
H 1.73 -2.01 6.40
H 0.04 -1.60 6.74
H 1.67 3.90 2.06
H 0.52 3.64 -3.02
H 1.16 5.02 -2.14
H -0.42 -3.04 -3.68
H 0.80 -2.61 -2.48

Harmonic vibrations (cm^-1): 29, 32, 38, 48, 54, 64, 88, 99, 108, 126, 143, 158, 161, 197, 206, 233, 259, 274, 291, 299, 322, 366, 380, 400, 415, 434, 459, 470, 480, 493, 531, 540, 568, 574, 605, 656, 677, 696, 723, 734, 744, 760, 762, 784, 792, 820, 831, 839, 894, 901, 920, 957, 964, 975, 994, 1002, 1008, 1036, 1049, 1074, 1094, 1108, 1150, 1180, 1184, 1211, 1216, 1234, 1241, 1256, 1290, 1306, 1312, 1319, 1330, 1343, 1352, 1355, 1366, 1386, 1395, 1444, 1478, 1489, 1493, 1497, 1498, 1507, 1514, 1570, 1590, 1623, 1658, 1711, 1747, 2149, 2273, 3055, 3065, 3068, 3074, 3079, 3096, 3121, 3122, 3134, 3152, 3177, 3187, 3187, 3380, 3536, 3632, 3714
Zero-point energy: 832.5 kJ/mol
Entropy at 298.15 K (vibrations below 60 cm^-1 counted as 60): 651.1 J/(mol K)
Rotational constants (GHz): 0.315, 0.162, 0.111

### C#C[C@H]1CC[C@@H](NC(=O)c2cncc3nncnc23)N1, C13H12N6O

32
C#C[C@H]1CC[C@@H](NC(=O)c2cncc3nncnc23)N1
C -4.05 1.75 -2.49
C -3.74 0.84 -1.76
C -3.38 -0.27 -0.89
C -2.46 -1.31 -1.53
C -1.92 -2.04 -0.31
C -1.69 -0.90 0.69
N -0.33 -0.39 0.64
C 0.68 -1.06 1.21
O 0.53 -2.14 1.77
C 2.05 -0.44 1.14
C 3.08 -1.14 1.72
N 4.39 -0.76 1.76
C 4.70 0.37 1.19
C 3.74 1.20 0.55
N 4.16 2.36 -0.01
N 3.28 3.12 -0.60
C 1.98 2.71 -0.61
N 1.49 1.61 -0.09
C 2.39 0.80 0.52
N -2.59 0.17 0.27
H -4.33 2.55 -3.13
H -4.30 -0.78 -0.58
H -2.99 -1.95 -2.23
H -1.66 -0.79 -2.07
H -1.01 -2.60 -0.48
H -2.67 -2.72 0.08
H -1.88 -1.23 1.72
H -0.17 0.52 0.22
H 2.84 -2.08 2.19
H 5.73 0.70 1.20
H 1.30 3.38 -1.11
H -3.15 0.54 1.02

Harmonic vibrations (cm^-1): 20, 25, 49, 73, 95, 107, 150, 164, 177, 211, 230, 253, 278, 360, 383, 398, 434, 448, 482, 492, 519, 522, 533, 563, 601, 640, 646, 657, 664, 676, 680, 777, 799, 810, 843, 852, 866, 894, 929, 944, 947, 980, 980, 1011, 1022, 1032, 1057, 1069, 1076, 1117, 1142, 1152, 1155, 1208, 1223, 1241, 1284, 1288, 1306, 1316, 1321, 1342, 1362, 1386, 1398, 1406, 1419, 1430, 1449, 1491, 1503, 1511, 1545, 1560, 1613, 1622, 1717, 2177, 2986, 3057, 3070, 3076, 3135, 3142, 3182, 3210, 3215, 3463, 3544, 3590
Zero-point energy: 644.6 kJ/mol
Entropy at 298.15 K (vibrations below 60 cm^-1 counted as 60): 542.9 J/(mol K)
Rotational constants (GHz): 0.609, 0.207, 0.161

### C#C[C@H]1CC[C@@](NNC=O)(OC)C1, C9H14N2O2

27
C#C[C@H]1CC[C@@](NNC=O)(OC)C1
C 0.85 -2.34 3.43
C 0.87 -1.77 2.37
C 0.86 -1.07 1.08
C 0.25 -1.94 -0.07
C -0.93 -1.13 -0.62
C -0.60 0.32 -0.28
N 0.31 0.82 -1.32
N 0.95 2.01 -0.95
C 2.26 2.01 -0.61
O 2.92 1.00 -0.47
O -1.70 1.19 -0.21
C -2.53 1.19 -1.36
C 0.01 0.21 1.11
H 0.85 -2.84 4.36
H 1.88 -0.81 0.83
H 1.01 -2.10 -0.84
H -0.05 -2.92 0.28
H -1.85 -1.39 -0.10
H -1.09 -1.29 -1.69
H 1.06 0.15 -1.49
H 0.50 2.86 -1.25
H 2.66 3.02 -0.49
H -3.07 0.25 -1.45
H -3.24 2.00 -1.22
H -1.95 1.36 -2.26
H -0.82 0.11 1.82
H 0.58 1.09 1.39

Harmonic vibrations (cm^-1): 20, 58, 85, 112, 117, 162, 187, 200, 223, 228, 266, 327, 367, 407, 427, 494, 508, 539, 567, 613, 639, 644, 657, 738, 786, 816, 851, 877, 945, 984, 1002, 1010, 1023, 1045, 1073, 1080, 1102, 1171, 1176, 1187, 1205, 1242, 1258, 1266, 1282, 1303, 1333, 1337, 1349, 1380, 1404, 1467, 1476, 1486, 1498, 1505, 1517, 1526, 1567, 1743, 2170, 3022, 3025, 3060, 3061, 3078, 3084, 3094, 3113, 3127, 3139, 3145, 3464, 3493, 3651
Zero-point energy: 595.6 kJ/mol
Entropy at 298.15 K (vibrations below 60 cm^-1 counted as 60): 479.9 J/(mol K)
Rotational constants (GHz): 0.983, 0.679, 0.479

### C#C[C@H]1CC[C@H](O)[C@@H](CC)C1, C10H16O

27
C#C[C@H]1CC[C@H](O)[C@@H](CC)C1
C 3.39 2.28 0.74
C 2.25 1.90 0.63
C 0.88 1.41 0.47
C 0.21 2.05 -0.76
C -1.21 1.53 -0.91
C -1.24 0.01 -1.01
O -2.57 -0.47 -1.08
C -0.57 -0.65 0.19
C -0.59 -2.17 0.06
C -0.07 -2.90 1.29
C 0.84 -0.11 0.36
H 4.39 2.62 0.85
H 0.31 1.71 1.35
H 0.22 3.13 -0.66
H 0.80 1.80 -1.64
H -1.68 1.96 -1.79
H -1.81 1.82 -0.04
H -0.69 -0.30 -1.91
H -3.01 -0.03 -1.81
H -1.16 -0.37 1.07
H -0.00 -2.46 -0.82
H -1.62 -2.49 -0.14
H -0.20 -3.98 1.18
H -0.62 -2.60 2.18
H 0.98 -2.71 1.47
H 1.31 -0.55 1.24
H 1.45 -0.42 -0.50

Harmonic vibrations (cm^-1): 69, 85, 116, 120, 197, 221, 231, 255, 301, 308, 359, 364, 435, 450, 483, 504, 544, 591, 645, 646, 775, 798, 860, 882, 911, 962, 990, 1009, 1033, 1067, 1072, 1090, 1110, 1129, 1146, 1160, 1186, 1228, 1263, 1268, 1306, 1313, 1318, 1334, 1346, 1359, 1374, 1390, 1397, 1404, 1419, 1445, 1491, 1494, 1500, 1504, 1509, 1518, 2169, 2963, 3001, 3014, 3022, 3023, 3029, 3037, 3038, 3070, 3092, 3095, 3101, 3110, 3121, 3463, 3840
Zero-point energy: 630.9 kJ/mol
Entropy at 298.15 K (vibrations below 60 cm^-1 counted as 60): 441.2 J/(mol K)
Rotational constants (GHz): 1.491, 0.777, 0.535

### C#C[C@H]1CC[C@@H](O)[C@H](CC)C1, C10H16O

27
C#C[C@H]1CC[C@@H](O)[C@H](CC)C1
C -0.22 -2.38 2.41
C -0.41 -2.12 1.25
C -0.65 -1.78 -0.16
C -2.01 -1.11 -0.34
C -2.03 0.27 0.32
C -0.92 1.16 -0.23
O -0.90 2.42 0.43
C 0.45 0.52 -0.05
C 1.55 1.42 -0.62
C 2.96 0.91 -0.34
C 0.46 -0.86 -0.69
H -0.05 -2.62 3.43
H -0.64 -2.71 -0.73
H -2.80 -1.74 0.08
H -2.20 -1.01 -1.41
H -1.88 0.17 1.40
H -3.00 0.75 0.16
H -1.09 1.31 -1.31
H -1.79 2.79 0.39
H 0.61 0.41 1.03
H 1.40 1.52 -1.70
H 1.43 2.41 -0.19
H 3.70 1.64 -0.68
H 3.17 -0.03 -0.85
H 3.11 0.75 0.72
H 1.43 -1.34 -0.54
H 0.32 -0.76 -1.77

Harmonic vibrations (cm^-1): 64, 86, 88, 164, 199, 218, 236, 244, 300, 314, 361, 371, 434, 450, 476, 527, 568, 643, 648, 694, 765, 809, 821, 873, 911, 944, 974, 984, 1027, 1061, 1083, 1091, 1101, 1129, 1148, 1161, 1177, 1218, 1246, 1270, 1295, 1325, 1329, 1334, 1349, 1368, 1381, 1389, 1391, 1406, 1418, 1446, 1487, 1493, 1499, 1501, 1508, 1518, 2167, 2954, 3012, 3016, 3026, 3031, 3032, 3037, 3050, 3080, 3092, 3096, 3101, 3110, 3119, 3463, 3841
Zero-point energy: 631.3 kJ/mol
Entropy at 298.15 K (vibrations below 60 cm^-1 counted as 60): 439.7 J/(mol K)
Rotational constants (GHz): 1.328, 0.908, 0.682

### C#C[C@H]1CC[C@@H](O)[C@@H](CC)C1, C10H16O

27
C#C[C@H]1CC[C@@H](O)[C@@H](CC)C1
C 2.15 0.10 -3.78
C 1.50 -0.23 -2.82
C 0.73 -0.61 -1.63
C 1.62 -1.26 -0.58
C 0.80 -1.65 0.65
C 0.05 -0.47 1.24
O 0.95 0.52 1.74
C -0.83 0.22 0.19
C -1.56 1.43 0.74
C -2.47 1.13 1.93
C 0.00 0.60 -1.04
H 2.72 0.39 -4.62
H -0.03 -1.34 -1.95
H 2.12 -2.14 -1.00
H 2.40 -0.55 -0.29
H 0.07 -2.42 0.37
H 1.44 -2.09 1.41
H -0.59 -0.82 2.05
H 1.51 0.10 2.39
H -1.57 -0.53 -0.12
H -2.16 1.86 -0.07
H -0.83 2.19 1.02
H -1.89 0.82 2.80
H -3.17 0.33 1.69
H -3.04 2.01 2.21
H -0.65 1.05 -1.79
H 0.74 1.35 -0.75

Harmonic vibrations (cm^-1): 70, 88, 110, 146, 197, 218, 232, 259, 289, 293, 358, 381, 417, 464, 507, 534, 557, 642, 644, 670, 774, 801, 847, 888, 917, 946, 960, 987, 1037, 1053, 1059, 1083, 1103, 1125, 1143, 1156, 1184, 1233, 1249, 1269, 1297, 1304, 1324, 1336, 1359, 1372, 1385, 1394, 1399, 1414, 1418, 1442, 1485, 1487, 1494, 1503, 1506, 1517, 2169, 2996, 3008, 3010, 3026, 3034, 3035, 3045, 3051, 3065, 3082, 3094, 3102, 3108, 3118, 3465, 3844
Zero-point energy: 631.5 kJ/mol
Entropy at 298.15 K (vibrations below 60 cm^-1 counted as 60): 438.2 J/(mol K)
Rotational constants (GHz): 1.942, 0.689, 0.578